Computed hydrogenation of the C=O bond with [H][H] by substituent (isolated molecules, 298.15 K, from a machine-learned potential, ±0.03 eV):

substituent: molecule, product, reaction enthalpy (eV)
benzyl: COP(=O)(CC(=O)CCc1ccccc1)OC, COP(=O)(CC(O)CCc1ccccc1)OC, -0.742
vinyl: C=CCC(=O)CP(=O)(OC)OC, C=CCC(O)CP(=O)(OC)OC, -0.712
H: COP(=O)(CC(C)=O)OC, COP(=O)(CC(C)O)OC, -0.708
cyclopropyl: COP(=O)(CC(=O)CC1CC1)OC, COP(=O)(CC(O)CC1CC1)OC, -0.675
acetamido: COP(=O)(CC(=O)CNC(C)=O)OC, COP(=O)(CC(O)CNC(C)=O)OC, -0.665
tert-butyl: COP(=O)(CC(=O)CC(C)(C)C)OC, COP(=O)(CC(O)CC(C)(C)C)OC, -0.636
mercapto: COP(=O)(CC(=O)CS)OC, COP(=O)(CC(O)CS)OC, -0.632
methylthio: COP(=O)(CC(=O)CSC)OC, COP(=O)(CC(O)CSC)OC, -0.627